Electron affinities of radicals, calculated (isolated molecules, 298.15 K, ±0.02 eV)

radical,anion,electron affinity (eV)
C=CC1CCCC(C=C)[N]1,C=CC1CCCC(C=C)[N-]1,1.204
[NH]N1CC(C=O)CC1=O,[NH-]N1CC(C=O)CC1=O,1.284
NN1C[C](C=O)CC1=O,NN1C[C-](C=O)CC1=O,2.112
NN1CC(C=O)[CH]C1=O,NN1CC(C=O)[CH-]C1=O,2.205
[CH2]C(=O)c1cccc(C=CCCO)c1,[CH2-]C(=O)c1cccc(C=CCCO)c1,2.252
CC[C]1C(=O)OCC1c1ccc([N+](=O)[O-])cc1,CC[C-]1C(=O)OCC1c1ccc([N+](=O)[O-])cc1,2.256
CC[CH]C(=O)Cl,CC[CH-]C(=O)Cl,2.412
CS(=O)(=O)[CH]C=Cc1cccc(C(F)(F)F)c1,CS(=O)(=O)[CH-]C=Cc1cccc(C(F)(F)F)c1,2.514
[CH2]S(=O)(=O)CC=Cc1cccc(C(F)(F)F)c1,[CH2-]S(=O)(=O)CC=Cc1cccc(C(F)(F)F)c1,2.580
CC(=O)c1cccc(C=CCC[O])c1,CC(=O)c1cccc(C=CCC[O-])c1,2.610
[NH]S(=O)(=O)c1ccon1,[NH-]S(=O)(=O)c1ccon1,3.731